## Computed conformers (isolated molecules, atoms numbered as in the SMILES, hydrogens last, machine-learned potential, ±0.4 kJ/mol)

### Cc1ccc(Cc2cccc(C(=O)O)c2)cc1

| conformer | shape | energy above the lowest (kJ/mol) |
| --- | --- | --- |
| 1 | C4-C5-C6-C7 -112°; C5-C6-C7-C8 54°; C10-C11-C12-O13 -178°; C11-C12-O14-H28 -180° | 0.00 |
| 2 | C4-C5-C6-C7 123°; C5-C6-C7-C8 -50°; C10-C11-C12-O13 178°; C11-C12-O14-H28 180° | 0.13 |
| 3 | C4-C5-C6-C7 115°; C5-C6-C7-C8 -65°; C10-C11-C12-O13 179°; C11-C12-O14-H28 180° | 0.14 |
| 4 | C4-C5-C6-C7 60°; C5-C6-C7-C8 49°; C10-C11-C12-O13 1°; C11-C12-O14-H28 -180° | 0.22 |
| 5 | C4-C5-C6-C7 61°; C5-C6-C7-C8 57°; C10-C11-C12-O13 1°; C11-C12-O14-H28 -180° | 0.28 |

### Cc1ccc(Cc2cccc(C(C)C)c2)cc1

| conformer | shape | energy above the lowest (kJ/mol) |
| --- | --- | --- |
| 1 | C4-C5-C6-C7 128°; C5-C6-C7-C8 128°; C10-C11-C12-C13 117° | 0.00 |
| 2 | C4-C5-C6-C7 74°; C5-C6-C7-C8 -163°; C10-C11-C12-C13 118° | 0.01 |
| 3 | C4-C5-C6-C7 -53°; C5-C6-C7-C8 115°; C10-C11-C12-C13 117° | 0.27 |
| 4 | C4-C5-C6-C7 60°; C5-C6-C7-C8 -123°; C10-C11-C12-C13 59° | 0.71 |
| 5 | C4-C5-C6-C7 57°; C5-C6-C7-C8 58°; C10-C11-C12-C13 119° | 0.74 |

### Cc1ccc(Cc2cccc(C(F)F)c2)cc1

| conformer | shape | energy above the lowest (kJ/mol) |
| --- | --- | --- |
| 1 | C4-C5-C6-C7 -59°; C5-C6-C7-C8 128°; C10-C11-C12-F13 137° | 0.00 |
| 2 | C4-C5-C6-C7 115°; C5-C6-C7-C8 -64°; C10-C11-C12-F13 28° | 0.20 |
| 3 | C4-C5-C6-C7 62°; C5-C6-C7-C8 51°; C10-C11-C12-F13 151° | 0.21 |
| 4 | C4-C5-C6-C7 97°; C5-C6-C7-C8 167°; C10-C11-C12-F13 139° | 0.54 |
| 5 | C4-C5-C6-C7 -110°; C5-C6-C7-C8 68°; C10-C11-C12-F13 154° | 0.71 |

### Cc1ccc(Cc2cccc([Si](C)(C)C)c2)cc1

| conformer | shape | energy above the lowest (kJ/mol) |
| --- | --- | --- |
| 1 | C4-C5-C6-C7 -62°; C5-C6-C7-C8 134°; C10-C11-Si12-C13 119° | 0.00 |
| 2 | C4-C5-C6-C7 -58°; C5-C6-C7-C8 126°; C10-C11-Si12-C13 115° | 0.10 |
| 3 | C4-C5-C6-C7 111°; C5-C6-C7-C8 144°; C10-C11-Si12-C13 17° | 0.20 |
| 4 | C4-C5-C6-C7 -53°; C5-C6-C7-C8 120°; C10-C11-Si12-C13 176° | 0.33 |
| 5 | C4-C5-C6-C7 136°; C5-C6-C7-C8 113°; C10-C11-Si12-C13 3° | 0.57 |

### Cc1cccc(B(O)O)c1

| conformer | shape | energy above the lowest (kJ/mol) |
| --- | --- | --- |
| 1 | C5-C6-B7-O8 180°; C6-B7-O8-H17 180°; C6-B7-O9-H18 0° | 0.00 |
| 2 | C5-C6-B7-O8 -180°; C6-B7-O8-H17 0°; C6-B7-O9-H18 -180° | 0.38 |
| 3 | C5-C6-B7-O8 -179°; C6-B7-O8-H17 180°; C6-B7-O9-H18 -180° | 9.21 |

### Cc1cccc(C(=O)N=[N+]=[N-])c1

| conformer | shape | energy above the lowest (kJ/mol) |
| --- | --- | --- |
| 1 | C5-C6-C7-O8 179°; C6-C7-N9-N10 -180° | 0.00 |
| 2 | C5-C6-C7-O8 -1°; C6-C7-N9-N10 180° | 0.26 |
| 3 | C5-C6-C7-O8 0°; C6-C7-N9-N10 180° | 0.27 |